Calculated electron affinities of radicals (gas phase, 298.15 K, ±2 kJ/mol)

radical: anion, electron affinity (kJ/mol)
C=C[CH]C(=O)NCSC: C=C[CH-]C(=O)NCSC, 160.7
[O]CC(CO)c1cccs1: [O-]CC(CO)c1cccs1, 274.6
C=CCC(=O)[N]CSC: C=CCC(=O)[N-]CSC, 296.3